Vibrations (calculated, isolated molecules, harmonic)

**CS[C@@H]1CO[C@@H](C(=O)O)C1, C6H10O3S**

Frequencies (harmonic, cm-1): 48, 59, 72, 97, 169, 188, 244, 304, 325, 391, 489, 498, 580, 670, 741, 757, 776, 824, 867, 935, 948, 967, 978, 982, 1025, 1068, 1112, 1126, 1182, 1228, 1244, 1266, 1300, 1308, 1342, 1350, 1362, 1393, 1415, 1477, 1491, 1498, 1530, 1845, 3037, 3045, 3048, 3073, 3089, 3123, 3137, 3148, 3151, 3652
Zero-point energy: 101.5 kcal/mol
Entropy at 298.15 K (vibrations below 60 cm^-1 counted as 60): 429.3 J/(mol K)
Rotational constants (GHz): 2.146, 0.683, 0.584

**CS[C@@H]1CO[C@H](C(=O)O)C1, C6H10O3S**

Frequencies (harmonic, cm-1): 32, 57, 68, 115, 171, 183, 214, 298, 336, 368, 449, 512, 591, 680, 734, 738, 748, 833, 865, 933, 956, 973, 979, 987, 1023, 1083, 1111, 1131, 1200, 1230, 1239, 1271, 1294, 1330, 1337, 1359, 1363, 1385, 1414, 1478, 1492, 1500, 1529, 1849, 3028, 3045, 3050, 3062, 3075, 3125, 3134, 3149, 3152, 3662
Zero-point energy: 101.4 kcal/mol
Entropy at 298.15 K (vibrations below 60 cm^-1 counted as 60): 430.0 J/(mol K)
Rotational constants (GHz): 2.931, 0.568, 0.517